Conformers, calculated (gas phase, atoms numbered as in the SMILES, hydrogens last, ±0.004 eV)

**CCOc1csc(S(=O)(=O)[C@@H]2C[C@H](SC)OCS2)c1OC**

conformer: shape, energy above the lowest (eV)
1: C1-C2-O3-C4 180°; C2-O3-C4-C5 2°; S6-C7-S8-O9 132°; C7-S8-C11-C12 180°; C12-C13-S14-C15 -60°; S8 on C11 equatorial; S14 on C13 equatorial, 0.000
2: C1-C2-O3-C4 179°; C2-O3-C4-C5 1°; S6-C7-S8-O9 146°; C7-S8-C11-C12 63°; C12-C13-S14-C15 -60°; S8 on C11 equatorial; S14 on C13 equatorial, 0.051
3: C1-C2-O3-C4 77°; C2-O3-C4-C5 7°; S6-C7-S8-O9 0°; C7-S8-C11-C12 172°; C12-C13-S14-C15 172°, 0.085
4: C1-C2-O3-C4 -79°; C2-O3-C4-C5 -2°; S6-C7-S8-O9 146°; C7-S8-C11-C12 62°; C12-C13-S14-C15 175°; S8 on C11 equatorial; S14 on C13 equatorial, 0.089
5: C1-C2-O3-C4 173°; C2-O3-C4-C5 110°; S6-C7-S8-O9 131°; C7-S8-C11-C12 173°; C12-C13-S14-C15 172°, 0.108

**CCOc1csnc1C#N**

1: C1-C2-O3-C4 -180°; C2-O3-C4-C5 0°, 0.000
2: C1-C2-O3-C4 78°; C2-O3-C4-C5 4°, 0.049
3: C1-C2-O3-C4 177°; C2-O3-C4-C5 112°, 0.103

**CCOc1csnc1N(C)C**

1: C1-C2-O3-C4 -179°; C2-O3-C4-C5 -1°; N7-C8-N9-C10 2°, 0.000
2: C1-C2-O3-C4 176°; C2-O3-C4-C5 110°; N7-C8-N9-C10 -2°, 0.064
3: C1-C2-O3-C4 -73°; C2-O3-C4-C5 112°; N7-C8-N9-C10 -2°, 0.075

**CCOc1n[nH]c(Br)c1C(=O)NC(F)(F)F**

1: C1-C2-O3-C4 -180°; C2-O3-C4-N5 1°; C7-C9-C10-O11 -1°; C9-C10-N12-C13 179°; C10-N12-C13-F14 61°, 0.000
2: C1-C2-O3-C4 80°; C2-O3-C4-N5 3°; C7-C9-C10-O11 0°; C9-C10-N12-C13 -180°; C10-N12-C13-F14 -61°, 0.026
3: C1-C2-O3-C4 -180°; C2-O3-C4-N5 1°; C7-C9-C10-O11 177°; C9-C10-N12-C13 -178°; C10-N12-C13-F14 60°, 0.248

**CCOc1nc(Br)c2ccc(F)cc2n1**

1: C1-C2-O3-C4 180°; C2-O3-C4-N5 -180°, 0.000
2: C1-C2-O3-C4 82°; C2-O3-C4-N5 -179°, 0.019
3: C1-C2-O3-C4 180°; C2-O3-C4-N5 1°, 0.064
4: C1-C2-O3-C4 81°; C2-O3-C4-N5 2°, 0.075

**CCOc1nc(Br)nc(/C=N/O)n1**

1: C1-C2-O3-C4 180°; C2-O3-C4-N5 -180°; N8-C9-C10-N11 179°; C10-N11-O12-H20 180°, 0.000
2: C1-C2-O3-C4 180°; C2-O3-C4-N5 0°; N8-C9-C10-N11 -1°; C10-N11-O12-H20 180°, 0.006
3: C1-C2-O3-C4 81°; C2-O3-C4-N5 -179°; N8-C9-C10-N11 179°; C10-N11-O12-H20 180°, 0.008
4: C1-C2-O3-C4 82°; C2-O3-C4-N5 1°; N8-C9-C10-N11 1°; C10-N11-O12-H20 180°, 0.017
5: C1-C2-O3-C4 -180°; C2-O3-C4-N5 0°; N8-C9-C10-N11 180°; C10-N11-O12-H20 179°, 0.017